Tautomeric equilibria (computed, gas phase, 298.15 K, from a machine-learned potential, ±0.4 kcal/mol)

tautomer A,tautomer B,ΔH (A to B) (kcal/mol),ΔG (A to B) (kcal/mol)
CCC(=N)CC1CO1,CC=C(N)CC1CO1,1.2,0.9
CCC(=N)CC1CO1,CCC(N)=CC1CO1,1.2,1.1